Enthalpies of homolysis, calculated (gas phase, 298.15 K, some bonds left out, machine-learned potential, ±0.5 kcal/mol):

C#CC1CCCC1CC:

bond	radicals formed	enthalpy of homolysis (kcal/mol)
C-H	C#C[C]1CCCC1CC + [H] (hydrogen atom)	85.0
C-C	C#CC1[CH]CCC1 + [CH2]C (ethyl radical)	87.3
C-C	C#CC1CCCC1[CH2] + [CH3] (methyl radical)	89.7
C-H	C#CC1CCC[C]1CC + [H] (hydrogen atom)	96.2
C-H	C#CC1C[CH]CC1CC + [H] (hydrogen atom)	96.3
C-H	C#CC1CC[CH]C1CC + [H] (hydrogen atom)	96.8
C-H	C#CC1[CH]CCC1CC + [H] (hydrogen atom)	98.0
C-H	C#CC1CCCC1[CH]C + [H] (hydrogen atom)	98.7
C-H	C#CC1CCCC1C[CH2] + [H] (hydrogen atom)	101.6
C-C	[C]#C + CCC1[CH]CCC1	122.7
C-H	[C]#CC1CCCC1CC + [H] (hydrogen atom)	133.0

COC1CC(C(F)(F)F)CO1:

bond	radicals formed	enthalpy of homolysis (kcal/mol)
C-O	[CH3] (methyl radical) + [O]C1CC(C(F)(F)F)CO1	86.1
C-O	C[O] (methoxy radical) + FC(F)(F)C1C[CH]OC1	91.0
C-H	COC1CC(C(F)(F)F)[CH]O1 + [H] (hydrogen atom)	95.5
C-H	[CH2]OC1CC(C(F)(F)F)CO1 + [H] (hydrogen atom)	97.4
C-H	CO[C]1CC(C(F)(F)F)CO1 + [H] (hydrogen atom)	97.7
C-C	COC1C[CH]CO1 + F[C](F)F	99.1
C-H	COC1C[C](C(F)(F)F)CO1 + [H] (hydrogen atom)	100.0
C-H	COC1[CH]C(C(F)(F)F)CO1 + [H] (hydrogen atom)	101.4
C-F	COC1CC([C](F)F)CO1 + [F] (fluorine atom)	127.8

NC(=O)CC(=O)c1cccc(N)c1:

bond	radicals formed	enthalpy of homolysis (kcal/mol)
C-C	[CH2]C(N)=O + Nc1cccc([C]=O)c1	81.7
C-C	N[C]=O + [CH2]C(=O)c1cccc(N)c1	82.5
C-H	NC(=O)[CH]C(=O)c1cccc(N)c1 + [H] (hydrogen atom)	91.1
N-H	[NH]c1cccc(C(=O)CC(N)=O)c1 + [H] (hydrogen atom)	92.2
C-C	NC(=O)C[C]=O + Nc1c[c]ccc1	99.8
C-N	[NH2] (amino radical) + Nc1cccc(C(=O)C[C]=O)c1	101.3
C-N	NC(=O)CC(=O)c1c[c]ccc1 + [NH2] (amino radical)	104.9
C-H	NC(=O)CC(=O)c1c[c]cc(N)c1 + [H] (hydrogen atom)	112.6
C-H	NC(=O)CC(=O)c1[c]c(N)ccc1 + [H] (hydrogen atom)	112.9
C-H	NC(=O)CC(=O)c1[c]ccc(N)c1 + [H] (hydrogen atom)	113.0
C-H	NC(=O)CC(=O)c1cc[c]c(N)c1 + [H] (hydrogen atom)	113.3
N-H	[NH]C(=O)CC(=O)c1cccc(N)c1 + [H] (hydrogen atom)	113.8

CC(=O)NCNC(=O)OCN:

bond	radicals formed	enthalpy of homolysis (kcal/mol)
C-O	CC(=O)NCNC([O])=O + [CH2]N	88.1
C-C	[CH3] (methyl radical) + NCOC(=O)NCN[C]=O	89.4
C-N	[CH2]OC(=O)NCNC(C)=O + [NH2] (amino radical)	90.6
C-N	CC([NH])=O + [CH2]NC(=O)OCN	92.0
C-N	[CH2]NC(C)=O + [NH]C(=O)OCN	92.7
C-H	CC(=O)NCNC(=O)O[CH]N + [H] (hydrogen atom)	97.2
C-H	[CH2]C(=O)NCNC(=O)OCN + [H] (hydrogen atom)	98.3
C-H	CC(=O)N[CH]NC(=O)OCN + [H] (hydrogen atom)	98.5
C-N	C[C]=O (acetyl radical) + [NH]CNC(=O)OCN	99.1
C-O	CC(=O)NCN[C]=O + NC[O]	99.6
C-N	CC(=O)NC[NH] + NCO[C]=O	102.9
N-H	CC(=O)NCNC(=O)OC[NH] + [H] (hydrogen atom)	103.3
N-H	CC(=O)[N]CNC(=O)OCN + [H] (hydrogen atom)	110.3
N-H	CC(=O)NC[N]C(=O)OCN + [H] (hydrogen atom)	111.0

C#CC(=O)OC (methoxycarbonylacetylene):

bond	radicals formed	enthalpy of homolysis (kcal/mol)
C-O	C#CC([O])=O + [CH3] (methyl radical)	88.3
C-O	C#C[C]=O + C[O] (methoxy radical)	97.3
C-H	C#CC(=O)O[CH2] + [H] (hydrogen atom)	99.6
C-C	[C]#C + CO[C]=O	121.9
C-H	[C]#CC(=O)OC + [H] (hydrogen atom)	133.7

Cc1nnc(CC=Nc2ccc3cccc([N+](=O)[O-])c3c2)[nH]1:

bond	radicals formed	enthalpy of homolysis (kcal/mol)
C-H	Cc1nnc([CH]C=Nc2ccc3cccc([N+](=O)[O-])c3c2)[nH]1 + [H] (hydrogen atom)	76.8
C-C	[CH2]c1nnc(C)[nH]1 + [CH]=Nc1ccc2cccc([N+](=O)[O-])c2c1	83.8
C-H	[CH2]c1nnc(CC=Nc2ccc3cccc([N+](=O)[O-])c3c2)[nH]1 + [H] (hydrogen atom)	92.1
C-N	Cc1nnc(CC=[N])[nH]1 + O=[N+]([O-])c1cccc2cc[c]cc12	94.0
C-H	Cc1nnc(C[C]=Nc2ccc3cccc([N+](=O)[O-])c3c2)[nH]1 + [H] (hydrogen atom)	98.9
C-C	Cc1nn[c][nH]1 + [CH2]C=Nc1ccc2cccc([N+](=O)[O-])c2c1	99.2
N-H	CC1=NN=C(CC=Nc2ccc3cccc([N+](=O)[O-])c3c2)[N]1 + [H] (hydrogen atom)	101.3
C-H	Cc1nnc(CC=Nc2[c]c3c([N+](=O)[O-])cccc3cc2)[nH]1 + [H] (hydrogen atom)	112.1
C-C	[CH3] (methyl radical) + O=[N+]([O-])c1cccc2ccc(N=CCc3nn[c][nH]3)cc12	112.4
C-H	Cc1nnc(CC=Nc2c[c]c3cccc([N+](=O)[O-])c3c2)[nH]1 + [H] (hydrogen atom)	113.5
C-H	Cc1nnc(CC=Nc2ccc3[c]ccc([N+](=O)[O-])c3c2)[nH]1 + [H] (hydrogen atom)	113.6
C-H	Cc1nnc(CC=Nc2ccc3c[c]cc([N+](=O)[O-])c3c2)[nH]1 + [H] (hydrogen atom)	114.2
C-H	Cc1nnc(CC=Nc2[c]cc3cccc([N+](=O)[O-])c3c2)[nH]1 + [H] (hydrogen atom)	114.7
C-H	Cc1nnc(CC=Nc2ccc3cc[c]c([N+](=O)[O-])c3c2)[nH]1 + [H] (hydrogen atom)	115.2

ON=CNc1cocn1:

bond	radicals formed	enthalpy of homolysis (kcal/mol)
N-O	[OH] (hydroxyl radical) + [N]=CNc1cocn1	63.9
N-H	ON=C[N]c1cocn1 + [H] (hydrogen atom)	85.3
C-N	[CH]=NO + [NH]c1cocn1	86.2
O-H	[O]N=CNc1cocn1 + [H] (hydrogen atom)	90.2
C-N	[NH]C=NO + [c]1cocn1	95.1
C-H	ON=[C]Nc1cocn1 + [H] (hydrogen atom)	107.8
C-H	ON=CNc1[c]ocn1 + [H] (hydrogen atom)	119.2
C-H	ON=CNc1co[c]n1 + [H] (hydrogen atom)	119.5

CCCC(Br)c1ccco1:

bond	radicals formed	enthalpy of homolysis (kcal/mol)
C-Br	CCC[CH]c1ccco1 + [Br] (bromine atom)	55.8
C-C	[CH2]CC + Br[CH]c1ccco1	76.9
C-H	CCC[C](Br)c1ccco1 + [H] (hydrogen atom)	84.3
C-C	[CH2]C (ethyl radical) + [CH2]C(Br)c1ccco1	87.3
C-C	[CH3] (methyl radical) + [CH2]CC(Br)c1ccco1	89.9
C-H	CC[CH]C(Br)c1ccco1 + [H] (hydrogen atom)	96.2
C-H	C[CH]CC(Br)c1ccco1 + [H] (hydrogen atom)	98.9
C-H	[CH2]CCC(Br)c1ccco1 + [H] (hydrogen atom)	101.3
C-C	CCC[CH]Br + [c]1ccco1	110.3
C-H	CCCC(Br)c1cc[c]o1 + [H] (hydrogen atom)	120.0
C-H	CCCC(Br)c1c[c]co1 + [H] (hydrogen atom)	120.1
C-H	CCCC(Br)c1[c]cco1 + [H] (hydrogen atom)	120.2